Tautomers, calculated (gas phase, 298.15 K, ±0.5 kcal/mol)

{"tautomer_a": "CS(=O)(=O)c1ccc(S)nc1", "tautomer_b": "CS(=O)(=O)c1ccc(=S)[nH]c1", "delta_h_a_to_b_kcal_per_mol": 1.1, "delta_g_a_to_b_kcal_per_mol": 1.5}
{"tautomer_a": "CSc1ccc(C(C)=O)cn1", "tautomer_b": "C=C(O)c1ccc(SC)nc1", "delta_h_a_to_b_kcal_per_mol": 12.7, "delta_g_a_to_b_kcal_per_mol": 13.0}
{"tautomer_a": "CSc1ccc(C(N)=O)cn1", "tautomer_b": "CSc1ccc(C(=N)O)cn1", "delta_h_a_to_b_kcal_per_mol": 11.6, "delta_g_a_to_b_kcal_per_mol": 11.9}